Enthalpies of isomers (computed, isolated molecules, 298.15 K, from a machine-learned potential, ±0.3 kcal/mol)

C9H18S

| isomer | enthalpy above the lowest of these (kcal/mol) |
| --- | --- |
| CC(C)[C@@H]1CC[C@@H](S)CC1 | 0.0 |
| CC(C)[C@@H]1CC[C@H](S)CC1 | 1.2 |

C14H21N3O2

| isomer | enthalpy above the lowest of these (kcal/mol) |
| --- | --- |
| CCO[C@]1(/N=C(\OC)c2ccccc2)CCNCN1 | 6.1 |
| CCO[C@]1(/N=C(/OC)c2ccccc2)CCNCN1 | 0.0 |

C12H9F3N6O3

| isomer | enthalpy above the lowest of these (kcal/mol) |
| --- | --- |
| O=C(C/N=C/c1cnon1)Nc1cnnc(/C=C/OC(F)(F)F)c1 | 0.0 |
| O=C(C/N=C/c1cnon1)Nc1cnnc(/C=C\OC(F)(F)F)c1 | 1.3 |
| O=C(C/N=C\c1cnon1)Nc1cnnc(/C=C\OC(F)(F)F)c1 | 4.3 |
| O=C(C/N=C\c1cnon1)Nc1cnnc(/C=C/OC(F)(F)F)c1 | 3.6 |

C14H28N2

| isomer | enthalpy above the lowest of these (kcal/mol) |
| --- | --- |
| CC(C)[C@H]1CC[C@H]2CC[C@H]2[C@H]1N(N)C(C)C | 3.3 |
| CC(C)[C@H]1CC[C@@H]2CC[C@H]2[C@@H]1N(N)C(C)C | 1.3 |
| CC(C)[C@H]1CC[C@@H]2CC[C@H]2[C@H]1N(N)C(C)C | 8.0 |
| CC(C)[C@H]1CC[C@@H]2CC[C@@H]2[C@H]1N(N)C(C)C | 0.0 |

C8H10O4

| isomer | enthalpy above the lowest of these (kcal/mol) |
| --- | --- |
| CC(=O)[C@H]1CC[C@@H](C(=O)O)C1=O | 0.2 |
| CC(=O)[C@H]1CC[C@H](C(=O)O)C1=O | 0.0 |

C10H17ClN2OS

| isomer | enthalpy above the lowest of these (kcal/mol) |
| --- | --- |
| Cl[C@H]1CCO[C@H](/N=C\N2CCCC2)SC1 | 7.9 |
| Cl[C@H]1CCO[C@@H](/N=C/N2CCCC2)SC1 | 1.7 |
| Cl[C@H]1CCO[C@H](/N=C/N2CCCC2)SC1 | 0.0 |
| Cl[C@H]1CCO[C@@H](/N=C\N2CCCC2)SC1 | 8.7 |